Geometry, calculated (gas phase, Å, at the energy minimum):

C[C@H](S)CCBr, C4H9BrS:

Rotational constants (GHz): 3.293, 0.807, 0.748

15
C4H9BrS
C 0.236 -0.645 -0.110
C 0.594 1.892 -0.200
S 1.414 -0.893 1.257
H -0.941 0.873 0.842
Br 1.516 1.884 -1.920
H -0.385 -2.715 -0.152
H -1.455 -1.658 0.769
C -0.833 -1.725 -0.124
H 0.097 2.854 -0.148
H 0.863 -0.739 -0.998
H 1.375 1.830 0.550
H -1.111 0.814 -0.908
C -0.387 0.747 -0.093
H -1.478 -1.606 -0.996
H 0.495 -0.914 2.231

C[C@H](S)CCC(F)(F)F, C5H9F3S:

Rotational constants (GHz): 2.538, 0.612, 0.553

18
C5H9F3S
F -2.041 0.589 -3.043
S -0.973 0.457 2.232
H -1.073 -0.872 2.369
C -1.104 -0.080 -2.360
C 0.193 -0.212 -0.214
H 1.124 -0.236 -0.785
F -1.515 -1.353 -2.271
H 0.706 1.485 0.997
H 2.555 -0.187 1.185
F 0.005 -0.081 -3.115
H -1.819 0.535 -0.481
H -0.573 1.568 -1.178
C 0.486 0.424 1.141
H -0.116 -1.248 -0.061
C 1.670 -0.246 1.820
H 1.889 0.225 2.775
C -0.868 0.532 -1.010
H 1.454 -1.300 2.002

C[C@H](S)CCC(N)=O, C5H11NOS:

Rotational constants (GHz): 2.485, 1.099, 0.918

19
C5H11NOS
S -0.604 -1.997 -0.425
O -0.538 2.218 1.591
N -2.204 0.704 1.387
C -1.168 1.438 0.901
H 0.741 0.392 -1.762
C -0.842 1.214 -0.560
H 2.189 -2.272 0.428
H -0.310 -2.033 -1.732
C 0.672 -0.777 0.036
C 2.071 -1.347 -0.132
H -1.609 0.612 -1.043
H 0.476 -0.614 1.099
H 2.812 -0.627 0.217
H -2.381 0.743 2.375
C 0.524 0.549 -0.703
H 1.285 1.229 -0.313
H 2.272 -1.558 -1.183
H -2.571 -0.064 0.856
H -0.818 2.192 -1.038

C[C@H](S)CCCc1ccccc1, C11H16S:

Rotational constants (GHz): 1.339, 0.389, 0.380

28
C11H16S
H -0.884 -4.548 0.395
H -0.415 -0.856 -0.228
C -0.965 2.480 -1.935
C 0.113 -2.666 0.791
H 0.900 -0.159 1.776
H 2.308 -0.995 1.148
C -0.062 2.367 0.685
H -1.690 3.684 1.144
C 1.404 -0.455 0.854
H 1.001 -1.667 -0.869
H 0.288 2.327 1.709
C -0.638 -3.623 -0.121
C 0.620 1.650 -0.300
C -1.634 3.190 -0.945
C -1.178 3.131 0.368
H -1.568 -3.166 -0.462
C 0.498 -1.384 0.062
H 2.330 0.501 -0.844
H -1.898 -1.817 1.710
H 1.019 -3.153 1.161
H -0.036 -3.859 -1.000
H 2.503 1.382 0.664
H 0.671 1.166 -2.386
S -0.829 -2.347 2.319
H -2.501 3.786 -1.194
C 0.153 1.717 -1.611
C 1.803 0.795 0.066
H -1.311 2.521 -2.958

C[C@H](S)CCCl, C4H9ClS:

Rotational constants (GHz): 3.479, 1.214, 1.068

15
C4H9ClS
C 1.404 1.088 -0.909
H 2.008 1.229 -0.018
S 0.751 -0.398 1.914
H -2.106 -0.333 0.940
H -0.151 0.459 2.409
H -1.933 -1.320 -0.514
Cl 2.253 -0.128 -1.913
C -0.064 -0.624 0.301
H 0.531 -1.407 -0.170
H 1.388 2.004 -1.491
H -0.552 0.451 -1.485
C -1.497 -1.102 0.462
H -1.543 -2.000 1.074
H -0.495 1.451 -0.037
C 0.005 0.631 -0.562

CC[C@H](C)C=[N+]=[N-], C5H10N2:

Rotational constants (GHz): 3.327, 2.011, 1.361

17
C5H10N2
H -2.028 0.515 -1.779
C -1.808 0.579 -0.716
H 2.077 0.910 0.791
H -0.656 -2.003 -0.697
H -2.462 -0.121 -0.192
N 1.069 -1.393 -1.536
H 1.658 0.400 2.424
C 1.454 0.227 1.369
H 1.765 -0.790 1.129
H -0.630 -0.255 1.634
N 2.047 -1.572 -2.098
C -0.038 -1.146 -0.911
H 0.285 0.936 -1.007
H -0.320 1.446 1.343
C -0.018 0.437 1.050
C -0.346 0.249 -0.435
H -2.050 1.583 -0.369